Deprotonation enthalpies, calculated (gas phase, 298.15 K, from a machine-learned potential, ±0.02 eV)

**O=C(CF)c1cccc([N+](=O)[O-])c1**

ion formed	atom	deprotonation enthalpy (eV)
O=C([CH-]F)c1cccc([N+](=O)[O-])c1	C	15.021

**CC(C)(C)COC(=O)O**

ion formed	atom	deprotonation enthalpy (eV)
CC(C)(C)COC(=O)[O-]	O	14.686

**CC(=O)OO (peracetic acid)**

ion formed	atom	deprotonation enthalpy (eV)
CC(=O)O[O-]	O	15.406
[CH2-]C(=O)OO	C	15.918

**FCC1NC1C(F)(F)F**

ion formed	atom	deprotonation enthalpy (eV)
FCC1[N-]C1C(F)(F)F	N	15.811

**C=CC(C)CC[N+](=O)[O-]**

ion formed	atom	deprotonation enthalpy (eV)
C=CC(C)C[CH-][N+](=O)[O-]	C	15.343